Computed reaction energies (gas phase, 298.15 K, machine-learned potential, ±0.04 eV):

reaction: type, heat of reaction (eV), ΔG (eV)
CC(=O)C(Cl)CCc1ccccc1 + O[N+](=O)[O-] = CC(=O)C(Cl)CCc1ccc([N+](=O)[O-])cc1 + O: nitration of the aromatic ring with nitric acid, -1.329, -1.256